Reaction enthalpies from bond strengths (calculated, gas phase, 298.15 K, bond dissociation enthalpies in kJ/mol, from a machine-learned potential, ±2 kJ/mol)

O=C(Br)n1ncnn1 + methane, C -> CC(=O)n1ncnn1 + hydrogen bromide, Br
Broken: C-Br in O=C(Br)n1ncnn1 282, C-H in methane, C 438
Formed: C-C in CC(=O)n1ncnn1 397, Br-H in hydrogen bromide, Br 365
ΔH = 720 - 762 = -42 kJ/mol

O=C(C(Br)C(F)F)n1ccc2cnc([N+](=O)[O-])nc21 + hydrogen chloride, Cl -> FC(F)Cl + O=C(CBr)n1ccc2cnc([N+](=O)[O-])nc21
Broken: C-C in O=C(C(Br)C(F)F)n1ccc2cnc([N+](=O)[O-])nc21 347, Cl-H in hydrogen chloride, Cl 431
Formed: C-Cl in FC(F)Cl 361, C-H in O=C(CBr)n1ccc2cnc([N+](=O)[O-])nc21 385
ΔH = 778 - 746 = 32 kJ/mol